Enthalpies of homolysis, computed (gas phase, 298.15 K, ±0.6 kcal/mol)

N=C(CC(=O)O)OCN

bond: radicals formed | enthalpy of homolysis (kcal/mol)
- C-O: N=C([O])CC(=O)O + [CH2]N | 80.8
- C-C: [CH2]C(=N)OCN + O=[C]O | 85.6
- C-C: N=[C]OCN + [CH2]C(=O)O | 88.4
- C-H: N=C([CH]C(=O)O)OCN + hydrogen atom, [H] | 90.6
- C-N: [CH2]OC(=N)CC(=O)O + amino radical, [NH2] | 92.1
- C-H: N=C(CC(=O)O)O[CH]N + hydrogen atom, [H] | 97.9
- N-H: [N]=C(CC(=O)O)OCN + hydrogen atom, [H] | 100.0
- C-O: N=[C]CC(=O)O + NC[O] | 100.0
- N-H: [NH]COC(=N)CC(=O)O + hydrogen atom, [H] | 104.7
- C-O: N=C(C[C]=O)OCN + hydroxyl radical, [OH] | 109.9
- O-H: N=C(CC([O])=O)OCN + hydrogen atom, [H] | 111.4

COc1ccc([SiH2]CC(N)=O)cc1

- C-O: methyl radical, [CH3] + NC(=O)C[SiH2]c1ccc([O])cc1 | 65.9
- C-Si: COc1ccc([SiH2])cc1 + [CH2]C(N)=O | 85.3
- C-C: [CH2][SiH2]c1ccc(OC)cc1 + N[C]=O | 87.6
- Si-H: COc1ccc([SiH]CC(N)=O)cc1 + hydrogen atom, [H] | 91.6
- C-H: COc1ccc([SiH2][CH]C(N)=O)cc1 + hydrogen atom, [H] | 96.2
- C-H: [CH2]Oc1ccc([SiH2]CC(N)=O)cc1 + hydrogen atom, [H] | 98.0
- C-N: COc1ccc([SiH2]C[C]=O)cc1 + amino radical, [NH2] | 98.9
- C-O: methoxy radical, C[O] + NC(=O)C[SiH2]c1cc[c]cc1 | 102.3
- C-Si: COc1cc[c]cc1 + NC(=O)C[SiH2] | 103.5
- C-H: COc1c[c]c([SiH2]CC(N)=O)cc1 + hydrogen atom, [H] | 111.0
- N-H: COc1ccc([SiH2]CC([NH])=O)cc1 + hydrogen atom, [H] | 112.0
- C-H: COc1[c]cc([SiH2]CC(N)=O)cc1 + hydrogen atom, [H] | 112.3

CC(CF)c1cnccc1C(F)(F)F

- C-C: C[CH]c1cnccc1C(F)(F)F + [CH2]F | 78.1
- C-C: methyl radical, [CH3] + FC[CH]c1cnccc1C(F)(F)F | 79.1
- C-H: C[C](CF)c1cnccc1C(F)(F)F + hydrogen atom, [H] | 94.8
- C-H: CC([CH]F)c1cnccc1C(F)(F)F + hydrogen atom, [H] | 99.8
- C-C: C[CH]CF + FC(F)(F)c1[c]cncc1 | 102.1
- C-H: [CH2]C(CF)c1cnccc1C(F)(F)F + hydrogen atom, [H] | 102.1
- C-C: CC(CF)c1[c]ccnc1 + F[C](F)F | 106.1
- C-H: CC(CF)c1[c]nccc1C(F)(F)F + hydrogen atom, [H] | 106.7
- C-H: CC(CF)c1cn[c]cc1C(F)(F)F + hydrogen atom, [H] | 108.2
- C-F: [CH2]C(C)c1cnccc1C(F)(F)F + fluorine atom, [F] | 112.5
- C-H: CC(CF)c1cnc[c]c1C(F)(F)F + hydrogen atom, [H] | 114.2
- C-F: CC(CF)c1cnccc1[C](F)F + fluorine atom, [F] | 119.6

CN(C)c1ccc2ccc(C(C)(C)C)cc2n1

- C-N: methyl radical, [CH3] + C[N]c1ccc2ccc(C(C)(C)C)cc2n1 | 74.0
- C-C: C[C](C)c1ccc2ccc(N(C)C)nc2c1 + methyl radical, [CH3] | 75.6
- C-H: [CH2]N(C)c1ccc2ccc(C(C)(C)C)cc2n1 + hydrogen atom, [H] | 90.6
- C-N: C[N]C + CC(C)(C)c1ccc2cc[c]nc2c1 | 95.5
- C-C: CN(C)c1ccc2cc[c]cc2n1 + tert-butyl radical, C[C](C)C | 98.6
- C-H: [CH2]C(C)(C)c1ccc2ccc(N(C)C)nc2c1 + hydrogen atom, [H] | 102.0
- C-H: CN(C)c1[c]cc2ccc(C(C)(C)C)cc2n1 + hydrogen atom, [H] | 110.5
- C-H: CN(C)c1ccc2c[c]c(C(C)(C)C)cc2n1 + hydrogen atom, [H] | 111.8
- C-H: CN(C)c1c[c]c2ccc(C(C)(C)C)cc2n1 + hydrogen atom, [H] | 112.1
- C-H: CN(C)c1ccc2[c]cc(C(C)(C)C)cc2n1 + hydrogen atom, [H] | 112.3
- C-H: CN(C)c1ccc2ccc(C(C)(C)C)[c]c2n1 + hydrogen atom, [H] | 113.3